# Enthalpies of homolysis, calculated (isolated molecules, 298.15 K, ±0.4 kcal/mol)

## NC(O)CCO

bond: radicals formed | enthalpy of homolysis (kcal/mol)
O-H: NC(O)CC[O] + hydrogen atom, [H] | 106.5
O-H: NC([O])CCO + hydrogen atom, [H] | 106.0
N-H: [NH]C(O)CCO + hydrogen atom, [H] | 103.1
C-H: NC(O)[CH]CO + hydrogen atom, [H] | 101.8
C-O: [CH2]CC(N)O + hydroxyl radical, [OH] | 96.7
C-O: N[CH]CCO + hydroxyl radical, [OH] | 95.8
C-H: NC(O)C[CH]O + hydrogen atom, [H] | 93.3
C-H: N[C](O)CCO + hydrogen atom, [H] | 93.3
C-C: [CH2]C(N)O + [CH2]O | 89.8
C-C: N[CH]O + [CH2]CO | 89.4
C-N: amino radical, [NH2] + O[CH]CCO | 88.1

## NCC(O)CCl

O-H: NCC([O])CCl + hydrogen atom, [H] | 107.5
N-H: [NH]CC(O)CCl + hydrogen atom, [H] | 100.2
C-H: NCC(O)[CH]Cl + hydrogen atom, [H] | 98.2
C-O: NC[CH]CCl + hydroxyl radical, [OH] | 96.7
C-H: N[CH]C(O)CCl + hydrogen atom, [H] | 92.1
C-H: NC[C](O)CCl + hydrogen atom, [H] | 90.5
C-N: amino radical, [NH2] + [CH2]C(O)CCl | 87.9
C-Cl: [CH2]C(O)CN + chlorine atom, [Cl] | 85.5
C-C: NC[CH]O + [CH2]Cl | 84.7
C-C: [CH2]N + O[CH]CCl | 80.3

## NCC(O)CF

C-F: [CH2]C(O)CN + fluorine atom, [F] | 112.9
O-H: NCC([O])CF + hydrogen atom, [H] | 107.6
N-H: [NH]CC(O)CF + hydrogen atom, [H] | 100.2
C-H: NCC(O)[CH]F + hydrogen atom, [H] | 100.1
C-O: NC[CH]CF + hydroxyl radical, [OH] | 98.0
C-H: N[CH]C(O)CF + hydrogen atom, [H] | 92.5
C-H: NC[C](O)CF + hydrogen atom, [H] | 92.0
C-N: amino radical, [NH2] + [CH2]C(O)CF | 87.6
C-C: NC[CH]O + [CH2]F | 87.3
C-C: [CH2]N + O[CH]CF | 81.0

## NCC(O)S

O-H: NCC([O])S + hydrogen atom, [H] | 103.9
N-H: [NH]CC(O)S + hydrogen atom, [H] | 101.4
C-H: NC[C](O)S + hydrogen atom, [H] | 92.3
C-O: NC[CH]S + hydroxyl radical, [OH] | 91.6
C-H: N[CH]C(O)S + hydrogen atom, [H] | 91.4
S-H: NCC(O)[S] + hydrogen atom, [H] | 88.7
C-N: amino radical, [NH2] + [CH2]C(O)S | 87.5
C-C: [CH2]N + O[CH]S | 79.4
C-S: NC[CH]O + sulfanyl radical, [SH] | 71.4

## O=C(O)C(O)CS

O-H: [O]C(=O)C(O)CS + hydrogen atom, [H] | 110.9
C-O: O=[C]C(O)CS + hydroxyl radical, [OH] | 110.3
O-H: [O]C(CS)C(=O)O + hydrogen atom, [H] | 109.4
C-H: O=C(O)C(O)[CH]S + hydrogen atom, [H] | 96.3
C-O: O=C(O)[CH]CS + hydroxyl radical, [OH] | 89.7
S-H: O=C(O)C(O)C[S] + hydrogen atom, [H] | 87.5
C-C: O=[C]O + O[CH]CS | 86.9
C-H: O=C(O)[C](O)CS + hydrogen atom, [H] | 82.5
C-S: [CH2]C(O)C(=O)O + sulfanyl radical, [SH] | 75.8
C-C: O=C(O)[CH]O + [CH2]S | 69.2

## O=C(O)CC(O)CS

O-H: [O]C(=O)CC(O)CS + hydrogen atom, [H] | 110.6
C-O: O=[C]CC(O)CS + hydroxyl radical, [OH] | 109.8
O-H: [O]C(CS)CC(=O)O + hydrogen atom, [H] | 108.2
C-O: O=C(O)C[CH]CS + hydroxyl radical, [OH] | 96.6
C-H: O=C(O)CC(O)[CH]S + hydrogen atom, [H] | 95.4
C-H: O=C(O)[CH]C(O)CS + hydrogen atom, [H] | 95.2
C-C: O=[C]O + [CH2]C(O)CS | 93.8
C-H: O=C(O)C[C](O)CS + hydrogen atom, [H] | 93.6
S-H: O=C(O)CC(O)C[S] + hydrogen atom, [H] | 86.4
C-C: [CH2]C(=O)O + O[CH]CS | 82.6
C-C: O=C(O)C[CH]O + [CH2]S | 80.3
C-S: [CH2]C(O)CC(=O)O + sulfanyl radical, [SH] | 75.4